# Bond lengths and angles of CN(C)c1ccnc(/C=N\O)c1C(=O)O (computed, gas phase, atoms numbered as in the SMILES, hydrogens last)

bond	length (Å)
C1-N2	1.452
N2-C3	1.448
N2-C4	1.362
C4:C5	1.409
C5:C6	1.376
C6:N7	1.334
N7:C8	1.344
C8-C9	1.469
C9=N10	1.292
N10-O11	1.361
C8:C12	1.406
C12-C13	1.491
C13=O14	1.203
C13-O15	1.349
C12:C4	1.415

angle	value (degrees)
C1-N2-C3	115.3
C1-N2-C4	122.8
C3-N2-C4	119.8
N2-C4-C5	120.3
N2-C4-C12	123.2
C5-C4-C12	116.4
C4-C5-C6	119.7
C5-C6-N7	124.1
C6-N7-C8	117.8
N7-C8-C9	116.2
N7-C8-C12	122.6
C9-C8-C12	121.2
C8-C9-N10	129.2
C9-N10-O11	119.0